## Computed enthalpies of isomers (gas phase, 298.15 K)

### C5H10O2 (±0.014 eV)

isomer,ΔH relative to the lowest isomer listed (eV)
O[C@H]1CC[C@@H](O)C1,0.000
C=C(C)CC(O)O,0.245
C[C@H](CO)CC=O,0.262
CC[C@H](C=O)CO,0.274
C[C@H]1C[C@@H](O)CO1,0.284
C=C(O)CCCO,0.523
COCCCC=O,0.736
C[C@H]1O[C@@H]1CCO,1.077
CO/C=C/CCO,1.107
OCC[C@H]1CCO1,1.165
C1CCOOCC1,2.757
CC(C)[C@H]1COO1,3.400

### C3H4N4OS (±0.008 eV)

isomer,ΔH relative to the lowest isomer listed (eV)
O/N=C\Cc1nnsn1,0.000
O/N=C/Cc1nnsn1,0.021

### C9H7F3O (±0.02 eV)

isomer,ΔH relative to the lowest isomer listed (eV)
CC(=O)c1cccc(C(F)(F)F)c1,0.000
C#C[C@@H]1C=C[C@@H](OC(F)(F)F)C=C1,2.916

### C12H9N3O2 (±0.03 eV)

isomer,ΔH relative to the lowest isomer listed (eV)
COC(=O)c1cc(-c2ccc(C#N)cc2)[nH]n1,0.000
CC(=O)c1cncc(C(=O)c2ccncn2)c1,0.059
O=C(Nc1[nH]cc2ccncc12)c1ccoc1,0.172
c1ccc2ncc(COc3nnco3)cc2c1,0.660
c1cnc2c(OCc3nnco3)cccc2c1,0.910
O=C(Nc1ccc2conc2c1)c1cc[nH]c1,0.942
COC(=O)c1[nH]cnc1C#Cc1ccccn1,1.016
O=Cc1cc(/N=N/c2ccc(O)cc2)ccn1,1.153
c1ccc2cc(COc3nnon3)ccc2c1,2.277
C=Cc1nccc(-c2ccc([N+](=O)[O-])cc2)n1,2.619
C=Cc1ccc(CO)nc1C#Cc1nnco1,2.885
C#Cc1cc(Nc2conn2)ccc1C(C)=O,3.264

### C10H9F3N2O2 (±0.012 eV)

isomer,ΔH relative to the lowest isomer listed (eV)
C/N=C(\CC(F)(F)F)c1ccc([N+](=O)[O-])cc1,0.000
C/N=C(/CC(F)(F)F)c1ccc([N+](=O)[O-])cc1,0.020

### C4H9FOS2 (±0.016 eV)

isomer,ΔH relative to the lowest isomer listed (eV)
OCCCSSCF,0.000
COCSSCCF,0.349
COCCSSCF,0.429